## Conformers of CC(=O)c1ccc2cc(Br)ccc2c1 (calculated, isolated molecules, atoms numbered as in the SMILES, hydrogens last, from a machine-learned potential, ±0.1 kcal/mol)

conformer: shape | relative energy (kcal/mol)
- 1: C1-C2-C4-C5 -180° | 0.00
- 2: C1-C2-C4-C5 0° | 0.52